Calculated electron affinities of radicals (isolated molecules, 298.15 K, machine-learned potential, ±0.5 kcal/mol)

radical: anion; electron affinity (kcal/mol)
[NH]C(=O)C1C=CCC=C1: [NH-]C(=O)C1C=CCC=C1; 68.8
NC(=O)[C]1C=CCC=C1: NC(=O)[C-]1C=CCC=C1; 33.6